Enthalpies of homolysis, computed (gas phase, 298.15 K, from a machine-learned potential, ±0.02 eV)

CSCN(C)C(=O)CS:

| bond | radicals formed | enthalpy of homolysis (eV) |
| --- | --- | --- |
| C-S | methyl radical, [CH3] + CN(C[S])C(=O)CS | 3.246 |
| C-S | C[S] + [CH2]N(C)C(=O)CS | 2.894 |
| C-N | [CH2]SC + C[N]C(=O)CS | 3.610 |
| C-N | CSC[N]C(=O)CS + methyl radical, [CH3] | 3.855 |
| C-N | C[N]CSC + O=[C]CS | 3.967 |
| C-C | CSCN(C)[C]=O + [CH2]S | 3.392 |
| C-S | [CH2]C(=O)N(C)CSC + sulfanyl radical, [SH] | 3.055 |
| C-H | [CH2]SCN(C)C(=O)CS + hydrogen atom, [H] | 4.086 |
| C-H | CS[CH]N(C)C(=O)CS + hydrogen atom, [H] | 3.973 |
| C-H | [CH2]N(CSC)C(=O)CS + hydrogen atom, [H] | 4.072 |
| C-H | CSCN(C)C(=O)[CH]S + hydrogen atom, [H] | 3.648 |
| S-H | CSCN(C)C(=O)C[S] + hydrogen atom, [H] | 3.783 |

C#CCC(=O)N=C:

| bond | radicals formed | enthalpy of homolysis (eV) |
| --- | --- | --- |
| C-C | [C]#C + [CH2]C(=O)N=C | 5.110 |
| C-C | C#C[CH2] + C=N[C]=O | 2.484 |
| C-N | C#CC[C]=O + C=[N] | 3.224 |
| C-H | [C]#CCC(=O)N=C + hydrogen atom, [H] | 5.797 |
| C-H | C#C[CH]C(=O)N=C + hydrogen atom, [H] | 3.700 |
| C-H | [CH]=NC(=O)CC#C + hydrogen atom, [H] | 4.276 |

C#CCC=NC(C)=O:

| bond | radicals formed | enthalpy of homolysis (eV) |
| --- | --- | --- |
| C-C | [C]#C + [CH2]C=NC(C)=O | 4.861 |
| C-C | C#C[CH2] + [CH]=NC(C)=O | 3.444 |
| C-N | C#CCC=[N] + acetyl radical, C[C]=O | 3.322 |
| C-C | C#CCC=N[C]=O + methyl radical, [CH3] | 3.189 |
| C-H | [C]#CCC=NC(C)=O + hydrogen atom, [H] | 5.795 |
| C-H | C#C[CH]C=NC(C)=O + hydrogen atom, [H] | 3.483 |
| C-H | C#CC[C]=NC(C)=O + hydrogen atom, [H] | 4.297 |
| C-H | C#CCC=NC([CH2])=O + hydrogen atom, [H] | 4.203 |

C=CC=NC(=O)CBr:

| bond | radicals formed | enthalpy of homolysis (eV) |
| --- | --- | --- |
| C-C | vinyl radical, [CH]=C + [CH]=NC(=O)CBr | 4.642 |
| C-N | C=CC=[N] + O=[C]CBr | 3.347 |
| C-C | C=CC=N[C]=O + [CH2]Br | 2.636 |
| C-Br | [CH2]C(=O)N=CC=C + bromine atom, [Br] | 2.717 |
| C-H | [CH]=CC=NC(=O)CBr + hydrogen atom, [H] | 4.865 |
| C-H | C=[C]C=NC(=O)CBr + hydrogen atom, [H] | 4.577 |
| C-H | C=C[C]=NC(=O)CBr + hydrogen atom, [H] | 4.276 |
| C-H | C=CC=NC(=O)[CH]Br + hydrogen atom, [H] | 4.005 |

C=CCC(=O)N=C:

| bond | radicals formed | enthalpy of homolysis (eV) |
| --- | --- | --- |
| C-C | vinyl radical, [CH]=C + [CH2]C(=O)N=C | 4.116 |
| C-C | allyl radical, [CH2]C=C + C=N[C]=O | 2.399 |
| C-N | C=CC[C]=O + C=[N] | 3.201 |
| C-H | [CH]=CCC(=O)N=C + hydrogen atom, [H] | 4.850 |
| C-H | C=[C]CC(=O)N=C + hydrogen atom, [H] | 4.739 |
| C-H | C=C[CH]C(=O)N=C + hydrogen atom, [H] | 3.572 |
| C-H | [CH]=NC(=O)CC=C + hydrogen atom, [H] | 4.259 |

C=CCC(=O)N=CBr:

| bond | radicals formed | enthalpy of homolysis (eV) |
| --- | --- | --- |
| C-C | vinyl radical, [CH]=C + [CH2]C(=O)N=CBr | 4.149 |
| C-C | allyl radical, [CH2]C=C + O=[C]N=CBr | 2.581 |
| C-N | C=CC[C]=O + [N]=CBr | 3.373 |
| C-Br | [CH]=NC(=O)CC=C + bromine atom, [Br] | 3.118 |
| C-H | [CH]=CCC(=O)N=CBr + hydrogen atom, [H] | 4.861 |
| C-H | C=[C]CC(=O)N=CBr + hydrogen atom, [H] | 4.746 |
| C-H | C=C[CH]C(=O)N=CBr + hydrogen atom, [H] | 3.590 |
| C-H | C=CCC(=O)N=[C]Br + hydrogen atom, [H] | 4.296 |

C=CCC=NC(C)=O:

| bond | radicals formed | enthalpy of homolysis (eV) |
| --- | --- | --- |
| C-C | vinyl radical, [CH]=C + [CH2]C=NC(C)=O | 3.840 |
| C-C | allyl radical, [CH2]C=C + [CH]=NC(C)=O | 3.332 |
| C-N | C=CCC=[N] + acetyl radical, C[C]=O | 3.301 |
| C-C | C=CCC=N[C]=O + methyl radical, [CH3] | 3.141 |
| C-H | [CH]=CCC=NC(C)=O + hydrogen atom, [H] | 4.821 |
| C-H | C=[C]CC=NC(C)=O + hydrogen atom, [H] | 4.712 |
| C-H | C=C[CH]C=NC(C)=O + hydrogen atom, [H] | 3.364 |
| C-H | C=CC[C]=NC(C)=O + hydrogen atom, [H] | 4.233 |
| C-H | [CH2]C(=O)N=CCC=C + hydrogen atom, [H] | 4.201 |

C=CCCC(=O)N=C:

| bond | radicals formed | enthalpy of homolysis (eV) |
| --- | --- | --- |
| C-C | vinyl radical, [CH]=C + [CH2]CC(=O)N=C | 4.353 |
| C-C | allyl radical, [CH2]C=C + [CH2]C(=O)N=C | 3.041 |
| C-C | [CH2]CC=C + C=N[C]=O | 3.074 |
| C-N | C=CCC[C]=O + C=[N] | 3.207 |
| C-H | [CH]=CCCC(=O)N=C + hydrogen atom, [H] | 4.827 |
| C-H | C=[C]CCC(=O)N=C + hydrogen atom, [H] | 4.702 |
| C-H | C=C[CH]CC(=O)N=C + hydrogen atom, [H] | 3.715 |
| C-H | C=CC[CH]C(=O)N=C + hydrogen atom, [H] | 4.031 |
| C-H | [CH]=NC(=O)CCC=C + hydrogen atom, [H] | 4.252 |